Geometry, computed (isolated molecules, Å, at the energy minimum)

CCOC(=O)c1cocn1, C6H7NO3

17
C6H7NO3
H -2.285 0.555 -2.319
O -0.288 0.055 -0.690
H -1.582 -1.018 -2.704
C 1.490 0.044 2.461
C -0.263 -0.926 3.214
O 0.960 -0.478 3.596
H 0.719 -0.042 -2.490
H 0.019 1.527 -2.104
H 2.473 0.470 2.513
H -1.372 0.339 -3.817
C -0.154 0.453 -2.068
C 0.768 0.328 0.072
C 0.583 -0.108 1.467
O 1.776 0.871 -0.313
C -1.428 0.056 -2.767
N -0.549 -0.740 1.974
H -0.867 -1.386 3.975

Rotational constants (GHz): 3.587, 0.739, 0.617

C=C/C(Cc1ccncc1)=N\O, C9H10N2O

22
C9H10N2O
H -2.382 -0.848 -3.620
C 0.757 -0.537 0.414
C -0.309 -1.707 2.215
C 1.712 -0.137 1.342
O -2.174 -0.141 -3.007
N -0.944 -0.564 -2.487
H 2.541 0.492 1.046
H -1.106 3.289 -0.109
H -2.034 1.759 -1.750
C -1.101 1.529 -1.260
H 0.331 2.168 0.171
H 1.226 -0.987 -1.617
C 1.594 -0.553 2.663
C -0.592 2.372 -0.355
H -1.107 -2.335 2.589
N 0.604 -1.326 3.113
C 0.858 -0.140 -1.038
H 1.581 0.671 -1.143
H -1.052 -1.687 0.201
H 2.330 -0.248 3.397
C -0.457 0.273 -1.639
C -0.278 -1.345 0.874

Rotational constants (GHz): 1.890, 0.554, 0.505

O=S(=O)(c1ccccc1)[C@@H]1CCN[C@@H]2CCCS[C@H]2C1, C15H21NO2S2

41
C15H21NO2S2
N -2.270 -0.209 -0.711
H -3.195 -0.278 -1.113
H -0.702 -2.182 1.576
H 4.466 -3.882 -1.798
C 0.141 -0.275 1.051
H -0.544 1.773 -1.630
H 2.895 -4.959 -0.224
C 3.431 -1.126 -0.125
H -0.335 0.329 1.833
H -2.185 1.206 0.846
H 1.661 -3.571 1.434
C -1.569 4.140 -0.521
C -2.049 1.158 -0.244
H 0.625 -0.088 -1.020
C -0.699 -1.507 0.718
H -3.692 4.169 -0.801
H -0.229 -2.026 -0.120
O 2.407 0.432 2.154
H -1.511 5.137 -0.087
H -1.341 4.224 -1.586
S 1.645 -0.758 1.910
C 0.467 0.581 -0.174
C -2.948 3.533 -0.316
C 4.124 -1.904 -1.045
S -0.260 3.177 0.270
H 4.826 -1.439 -1.721
C -0.616 1.598 -0.553
C 2.337 -3.119 0.722
H -2.900 2.126 -1.956
H -3.175 3.521 0.752
H -2.617 -2.120 0.024
H 3.593 -0.059 -0.058
C -3.053 2.116 -0.872
C -2.145 -1.195 0.357
O 1.259 -1.610 2.999
C 2.537 -1.742 0.745
C 3.035 -3.888 -0.201
C 3.922 -3.280 -1.084
H -4.062 1.735 -0.691
H -2.672 -0.865 1.265
H 1.397 1.126 -0.006

Rotational constants (GHz): 0.557, 0.170, 0.162

O=S(=O)(c1ccccc1)[C@@H]1CCN[C@H]2CCCS[C@@H]2C1, C15H21NO2S2

41
C15H21NO2S2
C -2.094 -3.450 -3.172
N 2.242 0.836 1.004
C -0.554 0.353 0.116
H 1.559 2.626 2.861
C -1.191 -0.861 -2.822
H -0.156 2.164 1.182
S -1.504 0.788 2.594
H 1.098 -0.338 2.344
H 0.483 -1.413 -4.037
H -1.590 0.614 -0.104
C -0.888 1.829 3.934
H -0.513 -0.728 0.269
H 1.393 -1.000 -1.709
H 0.526 0.425 4.717
H 2.516 1.325 3.554
H 2.262 0.512 -1.924
H -3.791 -2.856 -1.998
H -1.589 1.697 4.757
C 2.322 -0.296 0.083
H -0.933 2.873 3.618
H -0.316 -3.752 -4.339
H 3.370 -0.508 -0.126
C -0.892 -3.053 -3.749
H 1.905 -1.195 0.552
C 1.181 0.705 2.000
C -0.171 1.091 1.400
C -2.850 -2.548 -2.430
S -0.612 0.793 -2.598
H 0.569 1.825 -0.972
H 3.124 0.946 1.485
O -1.759 1.629 -2.385
H -2.448 -4.462 -3.310
C 1.516 1.586 3.198
O 0.313 1.080 -3.658
H 0.840 2.097 5.172
C 0.323 0.764 -1.069
C 0.525 1.453 4.348
C 1.611 -0.035 -1.244
H -2.991 -0.521 -1.708
C -2.403 -1.244 -2.254
C -0.434 -1.753 -3.577

Rotational constants (GHz): 0.518, 0.172, 0.159

COc1ccccc1/N=N/c1nnc(C)cc1Cl, C12H11ClN4O

29
C12H11ClN4O
H -2.403 4.028 3.895
C -1.729 3.272 1.236
C -1.973 2.547 2.409
C 1.117 -1.121 -1.345
C -0.099 -2.903 0.729
C 2.709 -1.126 -3.170
C 2.645 -2.525 -3.204
C 1.952 -0.439 -2.249
H -3.828 3.333 3.129
H -2.149 4.256 1.087
H 3.230 -3.076 -3.926
N 0.259 -0.449 -0.452
H -0.290 -3.823 1.274
H 1.793 -4.289 -2.317
N 0.414 0.794 -0.402
H 3.336 -0.590 -3.867
C -0.942 2.686 0.279
C 1.845 -3.210 -2.314
C -2.830 3.105 3.502
C 1.073 -2.526 -1.362
N -1.456 1.336 2.616
H 0.671 -2.320 1.232
H -0.999 -2.302 0.660
Cl -0.599 3.482 -1.203
H -2.907 2.380 4.306
O 0.347 -3.329 -0.561
N -0.694 0.771 1.684
C -0.449 1.401 0.543
H 1.957 0.640 -2.210

Rotational constants (GHz): 0.728, 0.208, 0.165